Geometry (calculated, isolated molecules, Å, at the energy minimum)

C=CCNC(=O)COC(C)=O, C7H11NO3:

Rotational constants (GHz): 1.816, 0.506, 0.407

22
C=CCNC(=O)COC(C)=O
H 1.29 -0.76 3.34
C 1.03 -2.22 1.81
H 2.33 -2.20 3.48
O 0.45 -1.36 0.94
H -1.17 -2.56 0.44
H -1.88 1.02 -2.18
O 0.85 -3.41 1.77
O -1.74 -1.29 -1.85
H -0.17 0.54 0.17
C -0.39 -1.98 -0.04
C 1.89 -1.49 2.79
H 0.20 -2.65 -0.67
H 2.67 -0.95 2.26
C -1.03 -0.93 -0.92
H -2.04 2.03 -0.74
C -0.16 3.66 -1.52
H -0.88 4.12 -0.85
C -1.33 1.47 -1.36
H 0.48 1.93 -2.52
C -0.25 2.37 -1.86
N -0.78 0.36 -0.60
H 0.63 4.29 -1.91

O=C(O)[C@@H]1O[C@@H]1[SiH3], C3H6O3Si:

Rotational constants (GHz): 3.761, 1.638, 1.319

13
O=C(O)[C@@H]1O[C@@H]1[SiH3]
C 0.59 0.07 1.05
Si 0.39 -1.76 0.61
H -0.99 -2.05 0.19
O -0.29 -0.14 -1.74
O -1.46 1.75 -1.43
O 1.51 0.85 0.26
H 0.64 0.33 2.11
C -0.53 0.84 -1.10
H -0.14 2.13 0.63
C 0.14 1.19 0.19
H 0.65 -2.49 1.87
H 1.38 -2.15 -0.40
H -1.87 1.44 -2.25

O=C(O)[C@@H]1O[C@H]1[SiH3], C3H6O3Si:

Rotational constants (GHz): 5.440, 1.151, 1.034

13
O=C(O)[C@@H]1O[C@H]1[SiH3]
O -0.02 0.18 -1.28
O 2.51 1.29 1.00
H -1.00 0.99 0.42
O 1.28 2.37 -0.53
C 0.87 0.04 -0.18
H -2.81 -1.51 -0.35
H 0.64 2.08 -1.19
C 1.65 1.28 0.16
H -1.75 -1.69 1.81
Si -1.52 -1.55 0.36
C -0.59 0.05 0.05
H 1.42 -0.88 -0.12
H -0.67 -2.64 -0.14

CCOc1cc2c(CO)cncc2cc1C(C)=O, C14H15NO3:

Rotational constants (GHz): 0.574, 0.317, 0.210

33
CCOc1cc2c(CO)cncc2cc1C(C)=O
C -3.00 -2.05 0.53
H -0.61 -3.04 1.36
H 3.82 -2.86 0.99
H -2.47 2.58 -0.38
C 0.66 -1.43 0.85
C 0.74 -0.11 0.30
C 2.08 1.77 -0.25
C -4.03 -0.25 -0.40
H 3.68 3.16 -0.54
C 3.53 2.16 -0.13
H 1.44 2.45 0.31
C -0.56 -2.05 0.93
H 3.17 -1.79 -0.29
H 1.75 1.77 -1.29
O -2.14 2.01 -2.27
H -4.97 0.19 -0.72
C -1.65 -0.12 -0.08
H -0.34 1.50 -0.60
H -3.94 2.16 -1.25
N -4.12 -1.50 0.12
H 3.84 2.17 0.91
C 3.22 -1.98 0.78
C -2.87 0.48 -0.52
C -2.90 1.87 -1.08
C -1.73 -1.42 0.46
H -3.07 -3.05 0.94
C -0.40 0.52 -0.16
O 1.96 0.45 0.28
O 1.66 -3.08 2.19
C 1.84 -2.22 1.35
H -2.44 1.34 -2.89
H 4.16 1.47 -0.68
H 3.66 -1.11 1.24

NC(=O)c1cc2ccccc2[nH]1, C9H8N2O:

Rotational constants (GHz): 2.922, 0.565, 0.473

20
NC(=O)c1cc2ccccc2[nH]1
H 1.87 -2.22 3.75
N -0.53 0.46 1.15
H 1.66 -1.63 -0.13
C -0.62 0.83 -2.94
C 0.90 -0.90 0.07
C 0.43 -0.51 1.30
C -1.50 1.66 -2.21
C -0.70 0.71 -0.19
C 0.19 -0.13 -0.90
H -0.61 0.90 -4.02
C 0.75 -0.91 2.68
H -0.99 0.88 1.93
C 0.22 -0.06 -2.30
H 2.05 -2.37 2.04
H -2.14 2.34 -2.74
H 0.89 -0.69 -2.87
O 0.19 -0.39 3.63
C -1.55 1.61 -0.83
N 1.71 -1.86 2.83
H -2.22 2.25 -0.27

Nc1ccc(CC[C@@H](Br)CCl)cc1, C10H13BrClN:

Rotational constants (GHz): 0.658, 0.298, 0.242

26
Nc1ccc(CC[C@@H](Br)CCl)cc1
H 3.03 1.08 1.28
C 0.94 1.18 0.77
N 3.09 -1.24 2.57
Cl 0.48 0.21 -3.83
H -2.31 1.51 -1.82
H 2.90 -1.86 3.33
H -1.58 2.24 0.42
Br -2.90 -1.39 -1.44
C -1.51 1.18 0.17
C -1.10 -0.48 -3.35
H 0.60 -2.17 2.64
C -0.31 0.57 0.85
C 0.70 -1.23 2.12
H -0.49 -0.89 -1.33
C -1.43 1.06 -1.36
C -0.41 -0.64 1.54
H -0.56 1.60 -1.72
H 3.84 -0.60 2.80
C 1.96 -0.62 2.04
H -1.87 0.06 -3.89
H -2.42 0.70 0.52
C -1.29 -0.36 -1.85
H -1.37 -1.13 1.61
H -1.10 -1.52 -3.67
C 2.06 0.60 1.35
H 1.05 2.12 0.25